Computed enthalpies of isomers (gas phase, 298.15 K)

C9H6F3N5O3 (±4 kJ/mol)

isomer: ΔH relative to the lowest isomer listed (kJ/mol)
O=C(Nc1cnc(OC(F)(F)F)cn1)Nc1ccno1: 0.0
Nc1cc(C(=O)Oc2nnn[nH]2)ccc1OC(F)(F)F: 14.3
O=C(Oc1cc(NO)cc(C(F)(F)F)c1)n1cnnn1: 199.9

C11H13NO3 (±1 kJ/mol)

CCCO/C=C/c1ccc([N+](=O)[O-])cc1: 0.0
CCCO/C=C\c1ccc([N+](=O)[O-])cc1: 0.1

C10H11NO (±0.9 kJ/mol)

C=C(C)[C@@H]1O[C@H]1c1ccncc1: 0.0
C=C(C)[C@@H]1O[C@@H]1c1ccncc1: 3.4

C10H6N4O (±3 kJ/mol)

N#Cc1cccc2c(/C=N/O)cnnc12: 0.0
C#Cc1c(/C=N\O)ncc2ncncc12: 62.3

C17H31N5 (±1.3 kJ/mol)

CN(C)[C@@]1(CCCn2ncnn2)CC[C@@H]2CCCCC[C@H]2C1: 0.0
CN(C)[C@@]1(CCCn2ncnn2)CC[C@H]2CCCCC[C@@H]2C1: 2.3
CN(C)[C@@]1(CCCn2ncnn2)CC[C@@H]2CCCCC[C@@H]2C1: 3.1
CN(C)[C@@]1(CCCn2ncnn2)CC[C@H]2CCCCC[C@H]2C1: 12.3

C9H10S2 (±0.9 kJ/mol)

C=C(/C=C/c1cccs1)SC: 0.0
C=C(/C=C\c1cccs1)SC: 13.3